Computed bond lengths and angles of O=C(O)[C@]1(C(=O)Nc2ccccc2)C[C@@H]2CC[C@@H]21 (gas phase, atoms numbered as in the SMILES, hydrogens last):

bond	length (Å)
O1=C2	1.211
C2-O3	1.340
C2-C4	1.502
C4-C5	1.540
C5=O6	1.216
C5-N7	1.358
N7-C8	1.406
C8:C9	1.395
C9:C10	1.392
C10:C11	1.389
C11:C12	1.392
C12:C13	1.386
C4-C14	1.545
C14-C15	1.548
C15-C16	1.536
C16-C17	1.552
C17-C18	1.551
C18-C4	1.558
C13:C8	1.398
C18-C15	1.563

angle	value (degrees)
O1-C2-O3	121.9
O1-C2-C4	124.4
O3-C2-C4	113.7
C2-C4-C5	112.7
C2-C4-C14	119.8
C2-C4-C18	114.1
C5-C4-C14	111.1
C5-C4-C18	107.4
C14-C4-C18	89.0
C4-C5-O6	120.7
C4-C5-N7	114.1
O6-C5-N7	125.1
C5-N7-C8	128.4
N7-C8-C9	123.8